Computed tautomers (isolated molecules, 298.15 K, machine-learned potential, ±2 kJ/mol)

{"tautomer_a": "O=CCC=C(O)c1ccco1", "tautomer_b": "O=CCCC(=O)c1ccco1", "delta_h_a_to_b_kj_per_mol": -42.1, "delta_g_a_to_b_kj_per_mol": -42.5, "b_at_equilibrium": ">99"}
{"tautomer_a": "OC=CC=C(O)c1ccco1", "tautomer_b": "O=CCCC(=O)c1ccco1", "delta_h_a_to_b_kj_per_mol": -64.6, "delta_g_a_to_b_kj_per_mol": -64.2, "b_at_equilibrium": ">99"}
{"tautomer_a": "O=C(CC=CO)c1ccco1", "tautomer_b": "O=CCCC(=O)c1ccco1", "delta_h_a_to_b_kj_per_mol": -28.5, "delta_g_a_to_b_kj_per_mol": -31.9, "b_at_equilibrium": ">99"}